# Electron affinities of radicals, calculated (isolated molecules, 298.15 K, from a machine-learned potential, ±0.02 eV)

radical: anion, electron affinity (eV)
C[C](C(C)=O)C(=O)O: CC(=O)[C-](C)C(=O)O, 3.010
CC(=O)C(C)C([O])=O: CC(=O)C(C)C(=O)[O-], 3.807